**Geometry of NS(=O)(=O)[C@@H]1CCC[C@@H]2NCN[C@@H]21, C7H15N3O2S, calculated (gas phase, Å, at the energy minimum)**

Rotational constants (GHz): 1.269, 0.576, 0.468

28
NS(=O)(=O)[C@@H]1CCC[C@@H]2NCN[C@@H]21
C -0.0845 -0.5133 0.8382
S 0.6225 -2.3466 -1.0590
N 1.3349 -0.0945 0.8958
H 2.2452 -0.8628 -0.9606
O 0.0396 -3.0165 -2.1776
H 1.8501 -0.8207 1.3757
H -1.8047 2.5040 0.5224
H 1.8183 -1.2368 -2.5521
C 1.3713 1.1572 1.6898
H -0.2089 2.2265 -0.1413
N 1.9590 -1.5873 -1.6155
H -0.2632 -1.2979 1.5758
C -0.5112 -1.0661 -0.5225
O 1.0032 -3.0622 0.1186
H -1.0912 -0.4830 -2.5040
C -1.1378 1.7288 0.1467
H -2.6677 0.5562 -0.8321
H -1.4420 -1.6245 -0.3836
H -1.9243 1.7699 -1.8583
N 0.0459 1.3707 2.2614
C -1.7165 1.0370 -1.0789
H 0.2146 0.4897 -1.8219
C -0.8511 0.7502 1.2811
H 2.1276 1.1116 2.4698
H -1.7888 0.4712 1.7623
C -0.7315 -0.0065 -1.5923
H -0.0200 0.8564 3.1318
H 1.6111 1.9892 1.0301